Geometry (calculated, isolated molecules, Å, at the energy minimum):

31
C10H12N2O6S
N -1.146 -2.519 0.606
C 0.083 -0.615 1.737
H -1.604 -0.806 -4.192
C -1.012 -1.024 0.752
H 0.361 1.548 1.570
C 0.772 0.631 1.142
C 2.497 2.851 -2.156
O -2.228 -2.909 0.192
O 0.565 -0.101 4.220
H 0.789 -1.439 1.835
O -1.600 0.669 3.255
O -0.923 -0.131 -4.164
H 1.842 0.628 1.334
C -1.075 -0.672 -1.821
C -0.523 0.042 -2.874
H 3.245 3.501 -1.715
H -0.733 -2.309 4.324
O 1.923 2.130 -1.079
H 2.972 2.175 -2.868
H -2.228 -1.584 4.042
H -1.856 -1.404 -1.980
H 1.745 3.453 -2.668
O -0.187 -3.230 0.849
H 0.869 1.512 -3.533
C 0.957 1.234 -1.387
C 0.485 0.991 -2.671
C 0.426 0.514 -0.313
C -0.569 -0.412 -0.551
H -2.006 -0.691 1.045
S -0.555 -0.301 3.360
N -1.286 -1.731 3.708
SMILES: COc1cc(O)cc2c1C[C@@H](S(N)(=O)=O)[C@@H]2[N+](=O)[O-]

31
C10H12N2O6S
O 0.225 4.275 0.201
N -0.978 2.074 -1.392
C -2.289 -0.599 -0.235
H -3.225 -0.094 -0.437
H -0.989 -3.717 0.006
H 1.830 0.230 1.356
O -3.272 -2.788 -0.466
C 1.473 -3.851 0.514
C -2.199 -1.983 -0.233
H 3.107 2.748 -0.547
H -4.043 -2.243 -0.640
O 2.082 3.487 1.675
C 0.401 1.771 0.747
C 1.201 0.482 0.505
H 1.837 0.563 -0.378
N 2.260 3.260 -0.740
O 0.048 1.947 -2.051
O -2.039 2.480 -1.817
S 1.250 3.338 0.526
H -1.756 2.161 0.516
H 1.807 3.022 -1.612
C -1.122 0.110 0.029
H 1.188 -4.266 -0.453
H 0.842 -4.277 1.295
C -0.952 1.607 0.044
C 0.092 -0.505 0.273
C 0.162 -1.900 0.264
H 0.154 1.822 1.810
H 2.512 -4.081 0.718
O 1.382 -2.436 0.505
C -0.989 -2.638 0.016
SMILES: COc1cc(O)cc2c1C[C@@H](S(N)(=O)=O)[C@H]2[N+](=O)[O-]